# Conformers (computed, isolated molecules, atoms numbered as in the SMILES, hydrogens last, from a machine-learned potential, ±0.4 kJ/mol)

## CC[C@H](OC)C(C)(C)c1nc2c(C(N)=O)nncc2s1

{"conformer": "1", "shape": "C1-C2-C3-O4 -68°; C2-C3-O4-C5 120°; C2-C3-C6-C7 58°; C3-C6-C9-N10 -51°; C11-C12-C13-N14 -170°", "relative_energy_kj_per_mol": 0.0}
{"conformer": "2", "shape": "C1-C2-C3-O4 58°; C2-C3-O4-C5 65°; C2-C3-C6-C7 -171°; C3-C6-C9-N10 -127°; C11-C12-C13-N14 -168°", "relative_energy_kj_per_mol": 2.6}
{"conformer": "3", "shape": "C1-C2-C3-O4 -175°; C2-C3-O4-C5 90°; C2-C3-C6-C7 52°; C3-C6-C9-N10 -44°; C11-C12-C13-N14 -166°", "relative_energy_kj_per_mol": 4.3}
{"conformer": "4", "shape": "C1-C2-C3-O4 -139°; C2-C3-O4-C5 84°; C2-C3-C6-C7 -57°; C3-C6-C9-N10 49°; C11-C12-C13-N14 163°", "relative_energy_kj_per_mol": 5.0}
{"conformer": "5", "shape": "C1-C2-C3-O4 58°; C2-C3-O4-C5 74°; C2-C3-C6-C7 80°; C3-C6-C9-N10 133°; C11-C12-C13-N14 176°", "relative_energy_kj_per_mol": 8.1}

## CCOC(=O)NCC(C)=O

{"conformer": "1", "shape": "C1-C2-O3-C4 -83°; C2-O3-C4-O5 -2°; O3-C4-N6-C7 179°; C4-N6-C7-C8 -180°; N6-C7-C8-C9 180°", "relative_energy_kj_per_mol": 0.0}
{"conformer": "2", "shape": "C1-C2-O3-C4 180°; C2-O3-C4-O5 0°; O3-C4-N6-C7 180°; C4-N6-C7-C8 -179°; N6-C7-C8-C9 -180°", "relative_energy_kj_per_mol": 0.2}
{"conformer": "3", "shape": "C1-C2-O3-C4 180°; C2-O3-C4-O5 0°; O3-C4-N6-C7 -172°; C4-N6-C7-C8 161°; N6-C7-C8-C9 -180°", "relative_energy_kj_per_mol": 0.4}
{"conformer": "4", "shape": "C1-C2-O3-C4 83°; C2-O3-C4-O5 1°; O3-C4-N6-C7 -164°; C4-N6-C7-C8 85°; N6-C7-C8-C9 -169°", "relative_energy_kj_per_mol": 3.5}
{"conformer": "5", "shape": "C1-C2-O3-C4 -83°; C2-O3-C4-O5 -2°; O3-C4-N6-C7 -1°; C4-N6-C7-C8 179°; N6-C7-C8-C9 -180°", "relative_energy_kj_per_mol": 6.6}

## COCC1=CC1

{"conformer": "1", "shape": "C1-O2-C3-C4 72°; O2-C3-C4-C5 3°", "relative_energy_kj_per_mol": 0.0}
{"conformer": "2", "shape": "C1-O2-C3-C4 180°; O2-C3-C4-C5 0°", "relative_energy_kj_per_mol": 1.1}
{"conformer": "3", "shape": "C1-O2-C3-C4 64°; O2-C3-C4-C5 -136°", "relative_energy_kj_per_mol": 1.3}
{"conformer": "4", "shape": "C1-O2-C3-C4 -77°; O2-C3-C4-C5 -136°", "relative_energy_kj_per_mol": 4.3}
{"conformer": "5", "shape": "C1-O2-C3-C4 -178°; O2-C3-C4-C5 -133°", "relative_energy_kj_per_mol": 4.5}

## C=C[C@H](N/C=C\C(C)=O)NC(C)=O

{"conformer": "1", "shape": "C1-C2-C3-N4 -5°; C2-C3-N4-C5 143°; C3-N4-C5-C6 175°; C5-C6-C7-C8 179°; C2-C3-N10-C11 -158°; hydrogen bond N4-H···O9 1.87 Å", "relative_energy_kj_per_mol": 0.0}
{"conformer": "2", "shape": "C1-C2-C3-N4 -134°; C2-C3-N4-C5 161°; C3-N4-C5-C6 176°; C5-C6-C7-C8 -179°; C2-C3-N10-C11 -87°; hydrogen bond N4-H···O9 1.89 Å", "relative_energy_kj_per_mol": 11.2}
{"conformer": "3", "shape": "C1-C2-C3-N4 -130°; C2-C3-N4-C5 38°; C3-N4-C5-C6 167°; C5-C6-C7-C8 -178°; C2-C3-N10-C11 -88°; hydrogen bond N4-H···O9 1.89 Å", "relative_energy_kj_per_mol": 13.7}
{"conformer": "4", "shape": "C1-C2-C3-N4 5°; C2-C3-N4-C5 -88°; C3-N4-C5-C6 169°; C5-C6-C7-C8 -179°; C2-C3-N10-C11 -163°; hydrogen bond N4-H···O9 1.85 Å", "relative_energy_kj_per_mol": 17.9}

## CC(=O)CC/N=C/CCO

{"conformer": "1", "shape": "C1-C2-C4-C5 158°; C2-C4-C5-N6 -70°; C4-C5-N6-C7 115°; N6-C7-C8-C9 -8°; C7-C8-C9-O10 61°; hydrogen bond O10-H···N6 2.08 Å", "relative_energy_kj_per_mol": 0.0}
{"conformer": "2", "shape": "C1-C2-C4-C5 -162°; C2-C4-C5-N6 71°; C4-C5-N6-C7 -116°; N6-C7-C8-C9 -10°; C7-C8-C9-O10 62°; hydrogen bond O10-H···N6 2.09 Å", "relative_energy_kj_per_mol": 0.1}
{"conformer": "3", "shape": "C1-C2-C4-C5 -135°; C2-C4-C5-N6 67°; C4-C5-N6-C7 -107°; N6-C7-C8-C9 -121°; C7-C8-C9-O10 63°", "relative_energy_kj_per_mol": 15.3}
{"conformer": "4", "shape": "C1-C2-C4-C5 162°; C2-C4-C5-N6 -72°; C4-C5-N6-C7 118°; N6-C7-C8-C9 -117°; C7-C8-C9-O10 -63°", "relative_energy_kj_per_mol": 17.2}
{"conformer": "5", "shape": "C1-C2-C4-C5 160°; C2-C4-C5-N6 -71°; C4-C5-N6-C7 115°; N6-C7-C8-C9 -112°; C7-C8-C9-O10 -65°", "relative_energy_kj_per_mol": 19.4}

## CC(=O)CC/N=C\CCO

{"conformer": "1", "shape": "C1-C2-C4-C5 -161°; C2-C4-C5-N6 63°; C4-C5-N6-C7 -147°; N6-C7-C8-C9 94°; C7-C8-C9-O10 -76°; hydrogen bond O10-H···O3 1.90 Å", "relative_energy_kj_per_mol": 0.0}
{"conformer": "2", "shape": "C1-C2-C4-C5 -69°; C2-C4-C5-N6 -37°; C4-C5-N6-C7 -82°; N6-C7-C8-C9 114°; C7-C8-C9-O10 -77°; hydrogen bond O10-H···O3 1.94 Å", "relative_energy_kj_per_mol": 7.3}
{"conformer": "3", "shape": "C1-C2-C4-C5 -159°; C2-C4-C5-N6 73°; C4-C5-N6-C7 -123°; N6-C7-C8-C9 -82°; C7-C8-C9-O10 -175°", "relative_energy_kj_per_mol": 16.6}
{"conformer": "4", "shape": "C1-C2-C4-C5 -158°; C2-C4-C5-N6 73°; C4-C5-N6-C7 -123°; N6-C7-C8-C9 -84°; C7-C8-C9-O10 -62°", "relative_energy_kj_per_mol": 17.3}
{"conformer": "5", "shape": "C1-C2-C4-C5 -178°; C2-C4-C5-N6 179°; C4-C5-N6-C7 176°; N6-C7-C8-C9 -98°; C7-C8-C9-O10 -175°", "relative_energy_kj_per_mol": 23.3}